## Bond dissociation enthalpies, calculated (gas phase, 298.15 K, some bonds left out, ±0.5 kcal/mol)

### CS(=O)C1CCC=C1S

bond: radicals formed; bond dissociation enthalpy (kcal/mol)
C-H: CS(=O)C1CC[C]=C1S + [H]; 114.9
C-H: [CH2]S(=O)C1CCC=C1S + [H]; 101.9
C-H: CS(=O)C1[CH]CC=C1S + [H]; 95.5
C-S: CS(=O)C1[C]=CCC1 + [SH]; 92.7
C-H: CS(=O)[C]1CCC=C1S + [H]; 86.7
C-H: CS(=O)C1C[CH]C=C1S + [H]; 81.5
S-H: CS(=O)C1CCC=C1[S] + [H]; 80.5
C-S: [CH3] + O=[S]C1CCC=C1S; 56.1
C-S: C[S]=O + SC1=CCC[CH]1; 42.7

### COCCCCCSC

C-H: COC[CH]CCCSC + [H]; 100.1
C-H: COCC[CH]CCSC + [H]; 99.2
C-H: COCCC[CH]CSC + [H]; 97.5
C-H: [CH2]OCCCCCSC + [H]; 96.1
C-H: CO[CH]CCCCSC + [H]; 95.1
C-H: COCCCC[CH]SC + [H]; 93.3
C-H: [CH2]SCCCCCOC + [H]; 93.1
C-C: [CH2]COC + [CH2]CCSC; 89.9
C-C: [CH2]CCOC + [CH2]CSC; 88.3
C-C: [CH2]OC + [CH2]CCCSC; 86.6
C-O: C[O] + [CH2]CCCCSC; 86.1
C-O: [CH3] + CSCCCCC[O]; 83.5
C-C: [CH2]CCCOC + [CH2]SC; 81.5
C-S: COCCCCC[S] + [CH3]; 73.0
C-S: [CH2]CCCCOC + C[S]; 72.8

### CC(C)C=CO

C-H: CC(C)[C]=CO + [H]; 110.1
C-H: CC(C)C=[C]O + [H]; 109.2
C-O: [CH]=CC(C)C + [OH]; 108.7
C-H: [CH2]C(C)C=CO + [H]; 101.8
C-C: C[CH]C + [CH]=CO; 99.9
C-H: C[C](C)C=CO + [H]; 83.4
O-H: CC(C)C=C[O] + [H]; 82.0
C-C: [CH3] + C[CH]C=CO; 74.2

### C=C(C)CC=NC

C-H: [CH]=C(C)CC=NC + [H]; 112.1
C-C: C=[C]CC=NC + [CH3]; 100.2
C-H: C=C(C)C[C]=NC + [H]; 97.1
C-H: [CH2]N=CCC(=C)C + [H]; 89.0
C-H: [CH2]C(=C)CC=NC + [H]; 88.7
C-C: C=[C]C + [CH2]C=NC; 87.3
C-H: C=C(C)[CH]C=NC + [H]; 81.0
C-C: [CH2]C(=C)C + [CH]=NC; 76.8
C-N: C=C(C)CC=[N] + [CH3]; 74.2

### C=CC(S)SC#N

C-H: [CH]=CC(S)SC#N + [H]; 112.5
C-H: C=[C]C(S)SC#N + [H]; 108.9
C-S: C=CC([S])S + [C]#N; 99.5
C-C: [CH]=C + N#CS[CH]S; 92.1
S-H: C=CC([S])SC#N + [H]; 88.3
C-H: C=C[C](S)SC#N + [H]; 81.1
C-S: C=C[CH]SC#N + [SH]; 57.8
C-S: C=C[CH]S + N#C[S]; 51.6

### C=C(NC(C)=O)C1CO1

C-H: [CH]=C(NC(C)=O)C1CO1 + [H]; 113.3
C-N: C=[C]C1CO1 + CC([NH])=O; 109.4
C-C: C=[C]NC(C)=O + [CH]1CO1; 106.8
C-H: C=C(NC(C)=O)C1[CH]O1 + [H]; 104.5
C-H: C=C(NC(C)=O)[C]1CO1 + [H]; 99.2
C-H: [CH2]C(=O)NC(=C)C1CO1 + [H]; 97.8
N-H: C=C([N]C(C)=O)C1CO1 + [H]; 97.4
C-C: C=C(N[C]=O)C1CO1 + [CH3]; 88.2
C-N: C=C([NH])C1CO1 + C[C]=O; 82.4

### COOC(=O)CC(N)=O

N-H: COOC(=O)CC([NH])=O + [H]; 114.9
C-N: COOC(=O)C[C]=O + [NH2]; 101.8
C-H: COOC(=O)[CH]C(N)=O + [H]; 93.6
C-C: [CH2]C(=O)OOC + N[C]=O; 84.2
C-O: CO[O] + NC(=O)C[C]=O; 78.6
C-O: [CH3] + NC(=O)CC(=O)O[O]; 76.7
O-O: C[O] + NC(=O)CC([O])=O; 38.7

### O=CC(=O)C=O

C-H: O=[C]C(=O)C=O + [H]; 79.2
C-C: [CH]=O + O=[C]C=O; 65.8